Conformers, computed (isolated molecules, atoms numbered as in the SMILES, hydrogens last, ±0.1 kcal/mol)

CSCN=[N+]=[N-]:

{"conformer": "1", "shape": "C1-S2-C3-N4 -64°; S2-C3-N4-N5 -63°", "delta_e_kcal_per_mol": 0.00}
{"conformer": "2", "shape": "C1-S2-C3-N4 67°; S2-C3-N4-N5 -94°", "delta_e_kcal_per_mol": 1.50}
{"conformer": "3", "shape": "C1-S2-C3-N4 170°; S2-C3-N4-N5 -69°", "delta_e_kcal_per_mol": 3.01}
{"conformer": "4", "shape": "C1-S2-C3-N4 180°; S2-C3-N4-N5 179°", "delta_e_kcal_per_mol": 5.19}

N#Cc1ccc(CN=[N+]=[N-])cc1:

{"conformer": "1", "shape": "C5-C6-C7-N8 -109°; C6-C7-N8-N9 58°", "delta_e_kcal_per_mol": 0.00}
{"conformer": "2", "shape": "C5-C6-C7-N8 -10°; C6-C7-N8-N9 177°", "delta_e_kcal_per_mol": 0.60}

[N-]=[N+]=NCB(O)O:

{"conformer": "1", "shape": "N2-N3-C4-B5 -179°; N3-C4-B5-O6 -180°; C4-B5-O6-H10 -180°; C4-B5-O7-H11 0°; hydrogen bond O7-H···N3 2.22 Å", "delta_e_kcal_per_mol": 0.00}
{"conformer": "2", "shape": "N2-N3-C4-B5 179°; N3-C4-B5-O6 180°; C4-B5-O6-H10 0°; C4-B5-O7-H11 0°; hydrogen bond O7-H···N3 2.21 Å", "delta_e_kcal_per_mol": 2.82}
{"conformer": "3", "shape": "N2-N3-C4-B5 -63°; N3-C4-B5-O6 10°; C4-B5-O6-H10 179°; C4-B5-O7-H11 -178°", "delta_e_kcal_per_mol": 5.65}

[N-]=[N+]=NCC1CCC1:

{"conformer": "1", "shape": "N2-N3-C4-C5 -74°; N3-C4-C5-C6 176°", "delta_e_kcal_per_mol": 0.00}
{"conformer": "2", "shape": "N2-N3-C4-C5 -63°; N3-C4-C5-C6 -66°", "delta_e_kcal_per_mol": 0.12}
{"conformer": "3", "shape": "N2-N3-C4-C5 -179°; N3-C4-C5-C6 53°", "delta_e_kcal_per_mol": 0.21}
{"conformer": "4", "shape": "N2-N3-C4-C5 -179°; N3-C4-C5-C6 69°", "delta_e_kcal_per_mol": 0.41}
{"conformer": "5", "shape": "N2-N3-C4-C5 -180°; N3-C4-C5-C6 -51°", "delta_e_kcal_per_mol": 1.14}

[N-]=[N+]=NCC=O:

{"conformer": "1", "shape": "N2-N3-C4-C5 -60°; N3-C4-C5-O6 9°", "delta_e_kcal_per_mol": 0.00}
{"conformer": "2", "shape": "N2-N3-C4-C5 178°; N3-C4-C5-O6 179°", "delta_e_kcal_per_mol": 0.72}
{"conformer": "3", "shape": "N2-N3-C4-C5 80°; N3-C4-C5-O6 -154°", "delta_e_kcal_per_mol": 1.02}
{"conformer": "4", "shape": "N2-N3-C4-C5 179°; N3-C4-C5-O6 0°", "delta_e_kcal_per_mol": 2.19}

[N-]=[N+]=NCCC(=O)O:

{"conformer": "1", "shape": "N2-N3-C4-C5 -153°; N3-C4-C5-C6 71°; C4-C5-C6-O7 22°; C5-C6-O8-H13 -178°", "delta_e_kcal_per_mol": 0.00}
{"conformer": "2", "shape": "N2-N3-C4-C5 -179°; N3-C4-C5-C6 -179°; C4-C5-C6-O7 0°; C5-C6-O8-H13 180°", "delta_e_kcal_per_mol": 0.06}
{"conformer": "3", "shape": "N2-N3-C4-C5 172°; N3-C4-C5-C6 -62°; C4-C5-C6-O7 139°; C5-C6-O8-H13 -179°", "delta_e_kcal_per_mol": 0.95}
{"conformer": "4", "shape": "N2-N3-C4-C5 -180°; N3-C4-C5-C6 68°; C4-C5-C6-O7 134°; C5-C6-O8-H13 3°; hydrogen bond O8-H···N3 1.93 Å", "delta_e_kcal_per_mol": 3.08}